Computed isomers (isolated molecules, 298.15 K)

C9H16F3NO (±0.2 kcal/mol)

isomer: ΔH relative to the lowest isomer listed (kcal/mol)
C[C@H]1C[C@@H](CO)CC[C@H](C(F)(F)F)N1: 0.0
C[C@H]1C[C@@H](CO)CC[C@@H](C(F)(F)F)N1: 0.8
C[C@H]1C[C@H](CO)CC[C@@H](C(F)(F)F)N1: 1.0
C[C@H]1C[C@H](CO)CC[C@H](C(F)(F)F)N1: 1.4

C13H17NO4 (±0.8 kcal/mol)

COc1ccc(C[C@H](C)OC(=O)CC(N)=O)cc1: 0.0
COc1ccc(CC(=O)C[C@H](O)NC(C)=O)cc1: 12.4
CO/C(COC(C)=O)=N/Cc1ccc(OC)cc1: 37.1
CC(=O)O[C@H](Cc1ccc([N+](=O)[O-])cc1)C(C)C: 63.6
O=[N+]([O-])c1ccc([C@H](O)[C@@H](O)CC2CCC2)cc1: 97.8
CO[C@](O)(CC1CCC1)c1ccc([N+](=O)[O-])cc1: 100.9

C21H30O3 (±0.3 kcal/mol)

CC[C@](C)(c1cccc2c1CCCCC2)[C@H]1CO[C@H]2CO[C@@]12CO: 0.0
CC[C@](C)(c1cccc2c1CCCCC2)[C@H]1CO[C@@H]2CO[C@@]21CO: 3.5
CC[C@](C)(c1cccc2c1CCCCC2)[C@@H]1CO[C@H]2CO[C@]21CO: 4.1
CC[C@](C)(c1cccc2c1CCCCC2)[C@H]1CO[C@H]2CO[C@]12CO: 45.3

C4H2F3NOS (±0.5 kcal/mol)

Oc1nc(C(F)(F)F)cs1: 0.0
FC(F)(F)Oc1cscn1: 6.6
FC(F)(F)Oc1cnsc1: 11.3
FC(F)(F)c1coc(S)n1: 13.0
FC(F)(F)Oc1ccns1: 13.7
FC(F)(F)Oc1cncs1: 13.9
Fc1sncc1OC(F)F: 32.1
FC(F)(F)c1cc(S)on1: 39.3